## Enthalpies of isomers of C9H17NO (calculated, gas phase, 298.15 K, from a machine-learned potential, ±0.2 kcal/mol)

isomer: relative enthalpy (kcal/mol)
CCCC(=O)/C=C/CN(C)C: 0.0
CCCC(=O)/C=C\CN(C)C: 1.6